## Proton affinities (calculated, gas phase, 298.15 K, ±0.5 kcal/mol)

### NCc1ccc2c(N)c[nH]c2c1

ion formed: atom, proton affinity (kcal/mol)
Nc1c[nH]c2cc(C[NH3+])ccc12: N, 226.7
NCc1ccc2c([NH3+])c[nH]c2c1: N, 218.5

### COC(=O)c1ncccc1O

COC(=O)c1[nH+]cccc1O: N, 222.7
COC(=[OH+])c1ncccc1O: O, 206.7

### C(=Cc1ccco1)C=NOc1ccccc1

C(=Cc1ccco1)C=[NH+]Oc1ccccc1: N, 218.7
C(=Cc1ccco1)C=N[OH+]c1ccccc1: O, 192.7

### CC1C(CO)C1([N+](=O)[O-])C(F)(F)F

CC1C(C[OH2+])C1([N+](=O)[O-])C(F)(F)F: O, 192.5

### COCC=CC(=O)CN(C)C

COCC=CC(=O)C[NH+](C)C: N, 235.9
C[OH+]CC=CC(=O)CN(C)C: O, 193.6

### CCC12CCCCCNC1C(S(C)(=O)=O)CS2

CCC12CCCCC[NH2+]C1C(S(C)(=O)=O)CS2: N, 232.8
CCC12CCCCCNC1C(S(C)(=O)=O)C[SH+]2: S, 206.8

### CC(=O)NN1CC(S(C)(=O)=O)CC1=O

CC(=[OH+])NN1CC(S(C)(=O)=O)CC1=O: O, 218.5
CC(=O)NN1CC(S(C)(=O)=O)CC1=[OH+]: O, 212.1

### CPCCl

C[PH2+]CCl: P, 208.4

### COP(=O)(OC)OC(C)CCC(C)C

COP(=[OH+])(OC)OC(C)CCC(C)C: O, 217.8
COP(=O)(OC)[OH+]C(C)CCC(C)C: O, 192.2
COP(=O)(OC(C)CCC(C)C)[OH+]C: O, 186.9

### C=Cc1ccc(N(C)C)[nH]1

C=Cc1ccc([NH+](C)C)[nH]1: N, 219.9

### CC(C)C1CCN(C(C)C)C1

CC(C)C1CC[NH+](C(C)C)C1: N, 236.4